# Effects of one substituent (calculated, gas phase, 298.15 K, ±2 kJ/mol)

## Bond dissociation enthalpy

{"substituent": "acetoxy", "molecule": "C#CCC(O)COC(C)=O", "product": "C#C[CH2] + CC(=O)OC[CH]O", "bond_dissociation_enthalpy_kj_per_mol": 304.0}
{"substituent": "bromo", "molecule": "C#CCC(O)CBr", "product": "C#C[CH2] + O[CH]CBr", "bond_dissociation_enthalpy_kj_per_mol": 305.6}
{"substituent": "aminomethyl", "molecule": "C#CCC(O)CCN", "product": "C#C[CH2] + NCC[CH]O", "bond_dissociation_enthalpy_kj_per_mol": 309.7}
{"substituent": "methylsulfonyl", "molecule": "C#CCC(O)CS(C)(=O)=O", "product": "C#C[CH2] + CS(=O)(=O)C[CH]O", "bond_dissociation_enthalpy_kj_per_mol": 310.2}
{"substituent": "acetamido", "molecule": "C#CCC(O)CNC(C)=O", "product": "C#C[CH2] + CC(=O)NC[CH]O", "bond_dissociation_enthalpy_kj_per_mol": 312.7}
{"substituent": "dimethylamino", "molecule": "C#CCC(O)CN(C)C", "product": "C#C[CH2] + CN(C)C[CH]O", "bond_dissociation_enthalpy_kj_per_mol": 313.8}
{"substituent": "methylthio", "molecule": "C#CCC(O)CSC", "product": "C#C[CH2] + CSC[CH]O", "bond_dissociation_enthalpy_kj_per_mol": 313.9}
{"substituent": "nitro", "molecule": "C#CCC(O)C[N+](=O)[O-]", "product": "C#C[CH2] + O=[N+]([O-])C[CH]O", "bond_dissociation_enthalpy_kj_per_mol": 315.1}
{"substituent": "chloro", "molecule": "C#CCC(O)CCl", "product": "C#C[CH2] + O[CH]CCl", "bond_dissociation_enthalpy_kj_per_mol": 315.3}
{"substituent": "amino", "molecule": "C#CCC(O)CN", "product": "C#C[CH2] + NC[CH]O", "bond_dissociation_enthalpy_kj_per_mol": 315.4}
{"substituent": "mercapto", "molecule": "C#CCC(O)CS", "product": "C#C[CH2] + O[CH]CS", "bond_dissociation_enthalpy_kj_per_mol": 316.3}
{"substituent": "tert-butyl", "molecule": "C#CCC(O)CC(C)(C)C", "product": "C#C[CH2] + CC(C)(C)C[CH]O", "bond_dissociation_enthalpy_kj_per_mol": 317.1}
{"substituent": "hydroxymethyl", "molecule": "C#CCC(O)CCO", "product": "C#C[CH2] + O[CH]CCO", "bond_dissociation_enthalpy_kj_per_mol": 317.6}
{"substituent": "carbamoyl", "molecule": "C#CCC(O)CC(N)=O", "product": "C#C[CH2] + NC(=O)C[CH]O", "bond_dissociation_enthalpy_kj_per_mol": 318.2}
{"substituent": "fluoro", "molecule": "C#CCC(O)CF", "product": "C#C[CH2] + O[CH]CF", "bond_dissociation_enthalpy_kj_per_mol": 318.4}
{"substituent": "hydroxy", "molecule": "C#CCC(O)CO", "product": "C#C[CH2] + O[CH]CO", "bond_dissociation_enthalpy_kj_per_mol": 318.7}
{"substituent": "methoxy", "molecule": "C#CCC(O)COC", "product": "C#C[CH2] + COC[CH]O", "bond_dissociation_enthalpy_kj_per_mol": 319.2}
{"substituent": "acetyl", "molecule": "C#CCC(O)CC(C)=O", "product": "C#C[CH2] + CC(=O)C[CH]O", "bond_dissociation_enthalpy_kj_per_mol": 319.3}
{"substituent": "vinyl", "molecule": "C#CCC(O)CC=C", "product": "C#C[CH2] + C=CC[CH]O", "bond_dissociation_enthalpy_kj_per_mol": 319.4}
{"substituent": "methoxycarbonyl", "molecule": "C#CCC(O)CC(=O)OC", "product": "C#C[CH2] + COC(=O)C[CH]O", "bond_dissociation_enthalpy_kj_per_mol": 319.6}
{"substituent": "trifluoromethyl", "molecule": "C#CCC(O)CC(F)(F)F", "product": "C#C[CH2] + O[CH]CC(F)(F)F", "bond_dissociation_enthalpy_kj_per_mol": 319.7}
{"substituent": "formyl", "molecule": "C#CCC(O)CC=O", "product": "C#C[CH2] + O=CC[CH]O", "bond_dissociation_enthalpy_kj_per_mol": 320.2}
{"substituent": "cyclopropyl", "molecule": "C#CCC(O)CC1CC1", "product": "C#C[CH2] + O[CH]CC1CC1", "bond_dissociation_enthalpy_kj_per_mol": 320.2}
{"substituent": "carboxy", "molecule": "C#CCC(O)CC(=O)O", "product": "C#C[CH2] + O=C(O)C[CH]O", "bond_dissociation_enthalpy_kj_per_mol": 320.2}
{"substituent": "H", "molecule": "C#CCC(C)O", "product": "C#C[CH2] + C[CH]O", "bond_dissociation_enthalpy_kj_per_mol": 322.0}
{"substituent": "phenyl", "molecule": "C#CCC(O)Cc1ccccc1", "product": "C#C[CH2] + O[CH]Cc1ccccc1", "bond_dissociation_enthalpy_kj_per_mol": 322.2}
{"substituent": "isopropyl", "molecule": "C#CCC(O)CC(C)C", "product": "C#C[CH2] + CC(C)C[CH]O", "bond_dissociation_enthalpy_kj_per_mol": 322.2}
{"substituent": "benzyl", "molecule": "C#CCC(O)CCc1ccccc1", "product": "C#C[CH2] + O[CH]CCc1ccccc1", "bond_dissociation_enthalpy_kj_per_mol": 323.0}
{"substituent": "ethynyl", "molecule": "C#CCC(O)CC#C", "product": "C#C[CH2] + C#CC[CH]O", "bond_dissociation_enthalpy_kj_per_mol": 323.3}
{"substituent": "ethyl", "molecule": "C#CCC(O)CCC", "product": "C#C[CH2] + CCC[CH]O", "bond_dissociation_enthalpy_kj_per_mol": 323.7}
{"substituent": "methyl", "molecule": "C#CCC(O)CC", "product": "C#C[CH2] + CC[CH]O", "bond_dissociation_enthalpy_kj_per_mol": 324.0}
{"substituent": "cyano", "molecule": "C#CCC(O)CC#N", "product": "C#C[CH2] + N#CC[CH]O", "bond_dissociation_enthalpy_kj_per_mol": 325.9}

{"substituent": "isopropenyl", "molecule": "C=C(C)CC(CC=O)OC(F)(F)F", "product": "C=C(C)[CH]C(CC=O)OC(F)(F)F + [H]", "bond_dissociation_enthalpy_kj_per_mol": 377.5}
{"substituent": "ethynyl", "molecule": "C#CCC(CC=O)OC(F)(F)F", "product": "C#C[CH]C(CC=O)OC(F)(F)F + [H]", "bond_dissociation_enthalpy_kj_per_mol": 377.9}
{"substituent": "4-methylphenyl", "molecule": "Cc1ccc(CC(CC=O)OC(F)(F)F)cc1", "product": "Cc1ccc([CH]C(CC=O)OC(F)(F)F)cc1 + [H]", "bond_dissociation_enthalpy_kj_per_mol": 379.0}
{"substituent": "acetoxy", "molecule": "CC(=O)OCC(CC=O)OC(F)(F)F", "product": "CC(=O)O[CH]C(CC=O)OC(F)(F)F + [H]", "bond_dissociation_enthalpy_kj_per_mol": 413.3}
{"substituent": "hydroxymethyl", "molecule": "O=CCC(CCO)OC(F)(F)F", "product": "O=CCC([CH]CO)OC(F)(F)F + [H]", "bond_dissociation_enthalpy_kj_per_mol": 417.8}
{"substituent": "ethyl", "molecule": "CCCC(CC=O)OC(F)(F)F", "product": "CC[CH]C(CC=O)OC(F)(F)F + [H]", "bond_dissociation_enthalpy_kj_per_mol": 421.4}
{"substituent": "H", "molecule": "CC(CC=O)OC(F)(F)F", "product": "[CH2]C(CC=O)OC(F)(F)F + [H]", "bond_dissociation_enthalpy_kj_per_mol": 433.0}

## Deprotonation enthalpy

{"substituent": "nitro", "molecule": "O=[N+]([O-])C1CN1", "product": "O=[N+]([O-])C1C[N-]1", "deprotonation_enthalpy_kj_per_mol": 1514.4}
{"substituent": "methylsulfonyl", "molecule": "CS(=O)(=O)C1CN1", "product": "CS(=O)(=O)C1C[N-]1", "deprotonation_enthalpy_kj_per_mol": 1520.0}
{"substituent": "4-nitrophenyl", "molecule": "O=[N+]([O-])c1ccc(C2CN2)cc1", "product": "O=[N+]([O-])c1ccc(C2C[N-]2)cc1", "deprotonation_enthalpy_kj_per_mol": 1535.1}
{"substituent": "4-cyanophenyl", "molecule": "N#Cc1ccc(C2CN2)cc1", "product": "N#Cc1ccc(C2C[N-]2)cc1", "deprotonation_enthalpy_kj_per_mol": 1542.0}
{"substituent": "formyl", "molecule": "O=CC1CN1", "product": "O=CC1C[N-]1", "deprotonation_enthalpy_kj_per_mol": 1553.6}
{"substituent": "carbamoyl", "molecule": "NC(=O)C1CN1", "product": "NC(=O)C1C[N-]1", "deprotonation_enthalpy_kj_per_mol": 1555.7}
{"substituent": "acetamido", "molecule": "CC(=O)NC1CN1", "product": "CC(=O)NC1C[N-]1", "deprotonation_enthalpy_kj_per_mol": 1559.4}
{"substituent": "trifluoromethyl", "molecule": "FC(F)(F)C1CN1", "product": "FC(F)(F)C1C[N-]1", "deprotonation_enthalpy_kj_per_mol": 1560.8}
{"substituent": "methylthio", "molecule": "CSC1CN1", "product": "CSC1C[N-]1", "deprotonation_enthalpy_kj_per_mol": 1565.1}
{"substituent": "2-hydroxyethyl", "molecule": "OCCC1CN1", "product": "OCCC1C[N-]1", "deprotonation_enthalpy_kj_per_mol": 1565.8}
{"substituent": "acetyl", "molecule": "CC(=O)C1CN1", "product": "CC(=O)C1C[N-]1", "deprotonation_enthalpy_kj_per_mol": 1566.7}
{"substituent": "4-chlorophenyl", "molecule": "Clc1ccc(C2CN2)cc1", "product": "Clc1ccc(C2C[N-]2)cc1", "deprotonation_enthalpy_kj_per_mol": 1567.8}
{"substituent": "difluoromethyl", "molecule": "FC(F)C1CN1", "product": "FC(F)C1C[N-]1", "deprotonation_enthalpy_kj_per_mol": 1571.5}
{"substituent": "4-fluorophenyl", "molecule": "Fc1ccc(C2CN2)cc1", "product": "Fc1ccc(C2C[N-]2)cc1", "deprotonation_enthalpy_kj_per_mol": 1575.4}
{"substituent": "hydroxymethyl", "molecule": "OCC1CN1", "product": "OCC1C[N-]1", "deprotonation_enthalpy_kj_per_mol": 1575.5}
{"substituent": "2-oxopropyl", "molecule": "CC(=O)CC1CN1", "product": "CC(=O)CC1C[N-]1", "deprotonation_enthalpy_kj_per_mol": 1576.5}
{"substituent": "hydroxy", "molecule": "OC1CN1", "product": "OC1C[N-]1", "deprotonation_enthalpy_kj_per_mol": 1584.2}
{"substituent": "phenyl", "molecule": "c1ccc(C2CN2)cc1", "product": "c1ccc(C2C[N-]2)cc1", "deprotonation_enthalpy_kj_per_mol": 1585.8}
{"substituent": "dimethylphosphino", "molecule": "CP(C)C1CN1", "product": "CP(C)C1C[N-]1", "deprotonation_enthalpy_kj_per_mol": 1586.1}
{"substituent": "methoxycarbonyl", "molecule": "COC(=O)C1CN1", "product": "COC(=O)C1C[N-]1", "deprotonation_enthalpy_kj_per_mol": 1588.4}
{"substituent": "4-methylphenyl", "molecule": "Cc1ccc(C2CN2)cc1", "product": "Cc1ccc(C2C[N-]2)cc1", "deprotonation_enthalpy_kj_per_mol": 1589.1}
{"substituent": "2-furyl", "molecule": "c1coc(C2CN2)c1", "product": "c1coc(C2C[N-]2)c1", "deprotonation_enthalpy_kj_per_mol": 1590.4}
{"substituent": "ethynyl", "molecule": "C#CC1CN1", "product": "C#CC1C[N-]1", "deprotonation_enthalpy_kj_per_mol": 1592.6}
{"substituent": "methoxy", "molecule": "COC1CN1", "product": "COC1C[N-]1", "deprotonation_enthalpy_kj_per_mol": 1593.9}
{"substituent": "fluoromethyl", "molecule": "FCC1CN1", "product": "FCC1C[N-]1", "deprotonation_enthalpy_kj_per_mol": 1594.5}
{"substituent": "4-aminophenyl", "molecule": "Nc1ccc(C2CN2)cc1", "product": "Nc1ccc(C2C[N-]2)cc1", "deprotonation_enthalpy_kj_per_mol": 1596.1}
{"substituent": "vinyl", "molecule": "C=CC1CN1", "product": "C=CC1C[N-]1", "deprotonation_enthalpy_kj_per_mol": 1601.0}
{"substituent": "benzyl", "molecule": "c1ccc(CC2CN2)cc1", "product": "c1ccc(CC2C[N-]2)cc1", "deprotonation_enthalpy_kj_per_mol": 1601.4}
{"substituent": "propargyl", "molecule": "C#CCC1CN1", "product": "C#CCC1C[N-]1", "deprotonation_enthalpy_kj_per_mol": 1603.6}
{"substituent": "methoxymethyl", "molecule": "COCC1CN1", "product": "COCC1C[N-]1", "deprotonation_enthalpy_kj_per_mol": 1604.1}
{"substituent": "isopropenyl", "molecule": "C=C(C)C1CN1", "product": "C=C(C)C1C[N-]1", "deprotonation_enthalpy_kj_per_mol": 1607.0}
{"substituent": "aminomethyl", "molecule": "NCC1CN1", "product": "NCC1C[N-]1", "deprotonation_enthalpy_kj_per_mol": 1609.0}
{"substituent": "dimethylamino", "molecule": "CN(C)C1CN1", "product": "CN(C)C1C[N-]1", "deprotonation_enthalpy_kj_per_mol": 1609.7}
{"substituent": "cyclobutyl", "molecule": "C1CC(C2CN2)C1", "product": "C1CC(C2C[N-]2)C1", "deprotonation_enthalpy_kj_per_mol": 1613.3}
{"substituent": "amino", "molecule": "NC1CN1", "product": "NC1C[N-]1", "deprotonation_enthalpy_kj_per_mol": 1614.9}
{"substituent": "cyclopropyl", "molecule": "C1CC1C1CN1", "product": "C1CC1C1C[N-]1", "deprotonation_enthalpy_kj_per_mol": 1615.4}
{"substituent": "tert-butyl", "molecule": "CC(C)(C)C1CN1", "product": "CC(C)(C)C1C[N-]1", "deprotonation_enthalpy_kj_per_mol": 1615.5}
{"substituent": "ethyl", "molecule": "CCC1CN1", "product": "CCC1C[N-]1", "deprotonation_enthalpy_kj_per_mol": 1625.2}
{"substituent": "methyl", "molecule": "CC1CN1", "product": "CC1C[N-]1", "deprotonation_enthalpy_kj_per_mol": 1630.6}
{"substituent": "H", "molecule": "C1CN1", "product": "C1C[N-]1", "deprotonation_enthalpy_kj_per_mol": 1636.8}